Electron affinities of radicals, computed (gas phase, 298.15 K, machine-learned potential, ±0.5 kcal/mol)

radical                  anion                     electron affinity (kcal/mol)
NCc1cccc2cc([O])[nH]c12  NCc1cccc2cc([O-])[nH]c12  47.2
NCc1cccc2c1[N]C(O)=C2    NCc1cccc2cc(O)[n-]c12     59.3